# Conformers of FC(F)[C@H]1C[C@H]2NCCC[C@@H]21, calculated (gas phase, atoms numbered as in the SMILES, hydrogens last, ±0.4 kJ/mol)

conformer,shape,energy above the lowest (kJ/mol)
1,F1-C2-C4-C5 71°; C5 on C6 equatorial; C4 on C11 equatorial,0.0
2,F1-C2-C4-C5 -172°; C5 on C6 equatorial; C4 on C11 equatorial,3.4
3,F1-C2-C4-C5 -171°,15.8
4,F1-C2-C4-C5 70°,24.4